# Reaction energies, computed (gas phase, 298.15 K, ±0.03 eV)

| reaction | type | reaction enthalpy (eV) |
| --- | --- | --- |
| O=CCC=Cc1cccc(Cc2ccccc2)c1 + NO ⇌ ON=CCC=Cc1cccc(Cc2ccccc2)c1 + O | oxime formation | -0.547 |
| COC(N)C(=O)NCC(C)C + O ⇌ CC(C)CN + COC(N)C(=O)O | hydrolysis of the C(=O)-N bond | 0.474 |
| N#CC(O)Cc1ccc(F)cc1 + C ⇌ C#N + CC(O)Cc1ccc(F)cc1 | exchange of groups with methane | 0.196 |
| CCC(C)(C)C(=O)O ⇌ CCC(C)C + O=C=O | loss of carbon dioxide | -0.223 |
| CNC1COCC2CSCCCC21C(C)=O + ClCl ⇌ CNC1COCC2CSCC(Cl)CC21C(C)=O + Cl | chlorination of a saturated carbon | -1.323 |
| Cc1ccc(C(O)(O)CC(N)=O)cc1 + ClCl ⇌ Cc1ccc(C(O)(O)CC(N)=O)cc1Cl + Cl | chlorination of the aromatic ring | -1.322 |